**Reaction thermochemistry, computed (gas phase, 298.15 K, ±3 kJ/mol)**

reaction	type	heat of reaction (kJ/mol)	ΔG (kJ/mol)
[N-]=[N+]=CC(O)Cc1cccs1 = [N-]=[N+]=CC(=O)Cc1cccs1 + hydrogen, [H][H]	reverse of the hydrogenation of the C=O bond	25.0	-11.6
COC(O)(C=[N+]=[N-])Cc1cccs1 = [N-]=[N+]=CC(=O)Cc1cccs1 + methanol, CO	reverse of the addition of methanol to the carbonyl group	5.8	-48.3
[N-]=[N+]=CC(=O)Cc1cc([N+](=O)[O-])cs1 + water, O = [N-]=[N+]=CC(=O)Cc1cccs1 + nitric acid, O[N+](=O)[O-]	reverse of the nitration of the aromatic ring with nitric acid	111.5	103.9
[N-]=[N+]=CC(Cc1cccs1)=NO + water, O = [N-]=[N+]=CC(=O)Cc1cccs1 + hydroxylamine, NO	reverse of the oxime formation	34.1	26.2
diazomethane, C=[N+]=[N-] + 2-(2-oxopropyl)thiophene, CC(=O)Cc1cccs1 = [N-]=[N+]=CC(=O)Cc1cccs1 + methane, C	reverse of the exchange of groups with methane	-48.1	-39.4
[N-]=[N+]=CC(=O)Cc1sccc1[N+](=O)[O-] + water, O = [N-]=[N+]=CC(=O)Cc1cccs1 + nitric acid, O[N+](=O)[O-]	reverse of the nitration of the aromatic ring with nitric acid	115.6	106.3
[N-]=[N+]=CC(=O)C(Cl)c1cccs1 + hydrogen chloride, Cl = [N-]=[N+]=CC(=O)Cc1cccs1 + chlorine, ClCl	reverse of the chlorination of a saturated carbon	100.5	98.0
CN=C(C=[N+]=[N-])Cc1cccs1 + water, O = [N-]=[N+]=CC(=O)Cc1cccs1 + methylamine, CN	reverse of the imine formation with methylamine	-7.1	-14.3
CN(C)Cn1nnc([N+](=O)[O-])n1 + water, O = CN(C)Cn1ncnn1 + nitric acid, O[N+](=O)[O-]	reverse of the nitration of the aromatic ring with nitric acid	79.8	74.5
CN(CCl)Cn1ncnn1 + hydrogen chloride, Cl = CN(C)Cn1ncnn1 + chlorine, ClCl	reverse of the chlorination of a saturated carbon	130.4	127.4
CN(C)Cn1nnc(Cl)n1 + hydrogen chloride, Cl = CN(C)Cn1ncnn1 + chlorine, ClCl	reverse of the chlorination of the aromatic ring	106.0	103.6
CN(C)C(Cl)n1ncnn1 + hydrogen chloride, Cl = CN(C)Cn1ncnn1 + chlorine, ClCl	reverse of the chlorination of a saturated carbon	111.5	109.4
CC(=O)Nc1c[nH]c2c(Cl)c(C(C)=O)ccc12 + hydrogen chloride, Cl = CC(=O)Nc1c[nH]c2cc(C(C)=O)ccc12 + chlorine, ClCl	reverse of the chlorination of the aromatic ring	107.5	104.5
CC(=O)c1ccc2c(NC(=O)CCl)c[nH]c2c1 + hydrogen chloride, Cl = CC(=O)Nc1c[nH]c2cc(C(C)=O)ccc12 + chlorine, ClCl	reverse of the chlorination of a saturated carbon	113.4	108.1
CC(=O)Nc1c[nH]c2cc(C(C)=O)cc([N+](=O)[O-])c12 + water, O = CC(=O)Nc1c[nH]c2cc(C(C)=O)ccc12 + nitric acid, O[N+](=O)[O-]	reverse of the nitration of the aromatic ring with nitric acid	130.8	122.1
CC(=O)Nc1c[nH]c2cc(C(C)O)ccc12 = CC(=O)Nc1c[nH]c2cc(C(C)=O)ccc12 + hydrogen, [H][H]	reverse of the hydrogenation of the C=O bond	46.9	10.3
CC(=O)Nc1c[nH]c2cc(C(C)(O)O)ccc12 = CC(=O)Nc1c[nH]c2cc(C(C)=O)ccc12 + water, O	reverse of the hydration of the carbonyl group	9.5	-39.9
CC(=O)Nc1c[nH]c2cc(C(C)=NO)ccc12 + water, O = CC(=O)Nc1c[nH]c2cc(C(C)=O)ccc12 + hydroxylamine, NO	reverse of the oxime formation	38.0	31.5
CC(=O)Nc1c[nH]c2cc(C)ccc12 + acetaldehyde, CC=O = CC(=O)Nc1c[nH]c2cc(C(C)=O)ccc12 + methane, C	reverse of the exchange of groups with methane	-48.2	-35.4
CC(=O)Nc1c[nH]c2cc(C(C)(O)C#N)ccc12 = CC(=O)Nc1c[nH]c2cc(C(C)=O)ccc12 + hydrogen cyanide, C#N	reverse of the addition of hydrogen cyanide to the carbonyl group	31.7	-16.5
Nn1ccc([N+](=O)[O-])c1 + water, O = Nn1cccc1 + nitric acid, O[N+](=O)[O-]	reverse of the nitration of the aromatic ring with nitric acid	130.6	125.2
Nn1ccc(Cl)c1 + hydrogen chloride, Cl = Nn1cccc1 + chlorine, ClCl	reverse of the chlorination of the aromatic ring	113.5	112.1
Nn1cccc1Cl + hydrogen chloride, Cl = Nn1cccc1 + chlorine, ClCl	reverse of the chlorination of the aromatic ring	116.4	114.9
Nn1cccc1[N+](=O)[O-] + water, O = Nn1cccc1 + nitric acid, O[N+](=O)[O-]	reverse of the nitration of the aromatic ring with nitric acid	123.0	118.4